**Computed conformers (gas phase, atoms numbered as in the SMILES, hydrogens last, ±0.4 kJ/mol)**

**COC(=O)c1cnc(C(N)=O)cc1/N=N/c1ccccc1**

conformer,shape,ΔE (kJ/mol)
1,C1-O2-C3-O4 7°; O2-C3-C5-C6 -129°; N7-C8-C9-N10 0°; C8-C9-N10-H26 179°; C12-C13-N14-N15 -143°,0.0
2,C1-O2-C3-O4 -2°; O2-C3-C5-C6 149°; N7-C8-C9-N10 -2°; C8-C9-N10-H26 178°; C12-C13-N14-N15 -43°,0.5
3,C1-O2-C3-O4 -1°; O2-C3-C5-C6 -26°; N7-C8-C9-N10 -1°; C8-C9-N10-H26 180°; C12-C13-N14-N15 -44°,0.6
4,C1-O2-C3-O4 -1°; O2-C3-C5-C6 44°; N7-C8-C9-N10 0°; C8-C9-N10-H26 179°; C12-C13-N14-N15 -135°,3.8

**F[SiH2]COc1ccccc1**

conformer,shape,ΔE (kJ/mol)
1,F1-Si2-C3-O4 -180°; Si2-C3-O4-C5 -180°; C3-O4-C5-C6 0°,0.0
2,F1-Si2-C3-O4 -174°; Si2-C3-O4-C5 -85°; C3-O4-C5-C6 0°,7.9
3,F1-Si2-C3-O4 -72°; Si2-C3-O4-C5 -81°; C3-O4-C5-C6 -3°,8.4

**C[C@]1(N)S[C@H]2CCC[C@]2(Cl)[C@H]1OCc1cnsn1**

conformer,shape,ΔE (kJ/mol)
1,C1-C2-N3-H22 62°; C9-C11-O12-C13 -68°; C11-O12-C13-C14 -65°; O12-C13-C14-C15 -55°,0.0
2,C1-C2-N3-H22 61°; C9-C11-O12-C13 -71°; C11-O12-C13-C14 -68°; O12-C13-C14-C15 -71°,0.2
3,C1-C2-N3-H22 -59°; C9-C11-O12-C13 -168°; C11-O12-C13-C14 173°; O12-C13-C14-C15 7°,1.4
4,C1-C2-N3-H22 -179°; C9-C11-O12-C13 -171°; C11-O12-C13-C14 60°; O12-C13-C14-C15 -149°,7.1

**C[C@]1(N)S[C@H]2CCC[C@]2(Cl)[C@@H]1OCc1cnsn1**

conformer,shape,ΔE (kJ/mol)
1,C1-C2-N3-H22 -54°; C9-C11-O12-C13 125°; C11-O12-C13-C14 -73°; O12-C13-C14-C15 -82°,0.0
2,C1-C2-N3-H22 -171°; C9-C11-O12-C13 101°; C11-O12-C13-C14 73°; O12-C13-C14-C15 65°,0.3
3,C1-C2-N3-H22 -53°; C9-C11-O12-C13 98°; C11-O12-C13-C14 -175°; O12-C13-C14-C15 -17°,1.0
4,C1-C2-N3-H22 -53°; C9-C11-O12-C13 129°; C11-O12-C13-C14 178°; O12-C13-C14-C15 -15°,2.7
5,C1-C2-N3-H22 -51°; C9-C11-O12-C13 99°; C11-O12-C13-C14 67°; O12-C13-C14-C15 -118°,5.3

**C[C@]1(N)S[C@H]2CCC[C@@]2(Cl)[C@H]1OCc1cnsn1**

conformer,shape,ΔE (kJ/mol)
1,C1-C2-N3-H22 60°; C9-C11-O12-C13 -81°; C11-O12-C13-C14 -61°; O12-C13-C14-C15 120°,0.0
2,C1-C2-N3-H22 61°; C9-C11-O12-C13 -104°; C11-O12-C13-C14 -77°; O12-C13-C14-C15 -76°,0.7
3,C1-C2-N3-H22 57°; C9-C11-O12-C13 -78°; C11-O12-C13-C14 -178°; O12-C13-C14-C15 -29°,1.2

**C[C@]1(N)S[C@H]2CCC[C@@]2(Cl)[C@@H]1OCc1cnsn1**

conformer,shape,ΔE (kJ/mol)
1,C1-C2-N3-H22 -169°; C9-C11-O12-C13 77°; C11-O12-C13-C14 69°; O12-C13-C14-C15 32°,0.0
2,C1-C2-N3-H22 -49°; C9-C11-O12-C13 131°; C11-O12-C13-C14 -69°; O12-C13-C14-C15 -67°,1.6
3,C1-C2-N3-H22 -169°; C9-C11-O12-C13 73°; C11-O12-C13-C14 169°; O12-C13-C14-C15 -19°,3.5
4,C1-C2-N3-H22 -50°; C9-C11-O12-C13 74°; C11-O12-C13-C14 163°; O12-C13-C14-C15 -23°,5.4
5,C1-C2-N3-H22 174°; C9-C11-O12-C13 72°; C11-O12-C13-C14 67°; O12-C13-C14-C15 66°,5.7